Reaction energies (computed, isolated molecules, 298.15 K, ±0.4 to 0.9 kcal/mol):

reaction: type; reaction enthalpy (kcal/mol)
FC(F)CP + C (methane) ⇌ CC(F)F + CP (methylphosphine): exchange of groups with methane; 1.0
FC(F)CP + C (methane) ⇌ CCP + FCF: exchange of groups with methane; 9.1
FC(F)CP + ClCl (chlorine) ⇌ FC(F)(Cl)CP + Cl (hydrogen chloride): chlorination of a saturated carbon; -29.8
FC(F)CP + ClCl (chlorine) ⇌ FC(F)C(P)Cl + Cl (hydrogen chloride): chlorination of a saturated carbon; -24.4
FCCP + C (methane) ⇌ CCP + CF (fluoromethane): exchange of groups with methane; 6.6
FCCP + ClCl (chlorine) ⇌ FC(Cl)CP + Cl (hydrogen chloride): chlorination of a saturated carbon; -30.7
FCCP + ClCl (chlorine) ⇌ FCC(P)Cl + Cl (hydrogen chloride): chlorination of a saturated carbon; -26.1
FCCP + C (methane) ⇌ CCF + CP (methylphosphine): exchange of groups with methane; 2.2
FCCPc1ccncc1 + C (methane) ⇌ CCPc1ccncc1 + CF (fluoromethane): exchange of groups with methane; 5.8
FCCPc1ccncc1 + ClCl (chlorine) ⇌ FCCPc1ccncc1Cl + Cl (hydrogen chloride): chlorination of the aromatic ring; -29.1
FCCPc1ccncc1 + O[N+](=O)[O-] (nitric acid) ⇌ O=[N+]([O-])c1cnccc1PCCF + O (water): nitration of the aromatic ring with nitric acid; -27.1
FCCPc1ccncc1 + ClCl (chlorine) ⇌ FC(Cl)CPc1ccncc1 + Cl (hydrogen chloride): chlorination of a saturated carbon; -31.3
FCCPc1ccncc1 + ClCl (chlorine) ⇌ FCC(Cl)Pc1ccncc1 + Cl (hydrogen chloride): chlorination of a saturated carbon; -27.1
FCCPc1ccncc1 + C (methane) ⇌ CCF + CPc1ccncc1: exchange of groups with methane; 1.9
FCCPc1ccncc1 + O[N+](=O)[O-] (nitric acid) ⇌ O=[N+]([O-])c1cc(PCCF)ccn1 + O (water): nitration of the aromatic ring with nitric acid; -28.5
FCCPc1ccncc1 + ClCl (chlorine) ⇌ FCCPc1ccnc(Cl)c1 + Cl (hydrogen chloride): chlorination of the aromatic ring; -30.7
FCP + ClCl (chlorine) ⇌ FC(P)Cl + Cl (hydrogen chloride): chlorination of a saturated carbon; -28.5
N#CCCP + C (methane) ⇌ CCC#N + CP (methylphosphine): exchange of groups with methane; 1.5
N#CCCP + ClCl (chlorine) ⇌ N#CCC(P)Cl + Cl (hydrogen chloride): chlorination of a saturated carbon; -26.4
N#CCCP + ClCl (chlorine) ⇌ N#CC(Cl)CP + Cl (hydrogen chloride): chlorination of a saturated carbon; -24.4
N#CCCP + C (methane) ⇌ C#N (hydrogen cyanide) + CCCP: exchange of groups with methane; 9.2
N#CCCP + O (water) ⇌ NC(=O)CCP: addition of water to the C≡N bond; -17.6
N#CCCPCCl + ClCl (chlorine) ⇌ N#CCCPC(Cl)Cl + Cl (hydrogen chloride): chlorination of a saturated carbon; -24.7
N#CCCPCCl + ClCl (chlorine) ⇌ N#CC(Cl)CPCCl + Cl (hydrogen chloride): chlorination of a saturated carbon; -23.9
N#CCCPCCl + C (methane) ⇌ C#N (hydrogen cyanide) + CCCPCCl: exchange of groups with methane; 9.0
N#CCCPCCl + C (methane) ⇌ CC#N (acetonitrile) + CCPCCl: exchange of groups with methane; 1.2
N#CCCPCCl + O (water) ⇌ N#CCCPCO + Cl (hydrogen chloride): exchange of chlorine for hydroxyl; 6.0
N#CCCPCCl + O (water) ⇌ NC(=O)CCPCCl: addition of water to the C≡N bond; -17.0
N#CCCPc1ccc(C#N)cc1 + C (methane) ⇌ C#N (hydrogen cyanide) + Cc1ccc(PCCC#N)cc1: exchange of groups with methane; 6.8
N#CCCPc1ccc(C#N)cc1 + O (water) ⇌ N#CCCPc1ccc(C(N)=O)cc1: addition of water to the C≡N bond; -19.2
N#CCCPc1ccc(C#N)cc1 + ClCl (chlorine) ⇌ N#CCCPc1ccc(C#N)cc1Cl + Cl (hydrogen chloride): chlorination of the aromatic ring; -30.1
N#CCCPc1ccc(C#N)cc1 + ClCl (chlorine) ⇌ N#CCCPc1ccc(C#N)c(Cl)c1 + Cl (hydrogen chloride): chlorination of the aromatic ring; -28.1
N#CCCPc1ccc(C#N)cc1 + ClCl (chlorine) ⇌ N#CCC(Cl)Pc1ccc(C#N)cc1 + Cl (hydrogen chloride): chlorination of a saturated carbon; -27.8
N#CCCPc1ccc(C#N)cc1 + O[N+](=O)[O-] (nitric acid) ⇌ N#CCCPc1ccc(C#N)cc1[N+](=O)[O-] + O (water): nitration of the aromatic ring with nitric acid; -28.6
N#CCCPc1ccc(C#N)cc1 + C (methane) ⇌ CCC#N + CPc1ccc(C#N)cc1: exchange of groups with methane; 1.4
N#CCCPc1ccc(C#N)cc1 + O (water) ⇌ N#Cc1ccc(PCCC(N)=O)cc1: addition of water to the C≡N bond; -19.0
N#CCP + C (methane) ⇌ CC#N (acetonitrile) + CP (methylphosphine): exchange of groups with methane; 0.4
N#CCP + O (water) ⇌ NC(=O)CP: addition of water to the C≡N bond; -17.7
N#CCP + ClCl (chlorine) ⇌ N#CC(P)Cl + Cl (hydrogen chloride): chlorination of a saturated carbon; -21.1
N#CCP + C (methane) ⇌ C#N (hydrogen cyanide) + CCP: exchange of groups with methane; 9.0
N#CCPCB(O)O + ClCl (chlorine) ⇌ N#CCPC(Cl)B(O)O + Cl (hydrogen chloride): chlorination of a saturated carbon; -25.2
N#CCPCB(O)O + C (methane) ⇌ C#N (hydrogen cyanide) + CCPCB(O)O: exchange of groups with methane; 12.0
N#CCPCB(O)O + ClCl (chlorine) ⇌ N#CC(Cl)PCB(O)O + Cl (hydrogen chloride): chlorination of a saturated carbon; -20.3
N#CCPCB(O)O + C (methane) ⇌ CC#N (acetonitrile) + CPCB(O)O: exchange of groups with methane; 2.8
N#CCPCB(O)O + O (water) ⇌ NC(=O)CPCB(O)O: addition of water to the C≡N bond; -21.6
N#CCPCCF + O (water) ⇌ NC(=O)CPCCF: addition of water to the C≡N bond; -17.3
N#CCPCCF + C (methane) ⇌ CC#N (acetonitrile) + CPCCF: exchange of groups with methane; 2.1
N#CCPCCF + ClCl (chlorine) ⇌ N#CCPC(Cl)CF + Cl (hydrogen chloride): chlorination of a saturated carbon; -25.8
N#CCPCCF + ClCl (chlorine) ⇌ N#CC(Cl)PCCF + Cl (hydrogen chloride): chlorination of a saturated carbon; -20.8
N#CCPCCF + C (methane) ⇌ CCF + CPCC#N: exchange of groups with methane; 1.4
N#CCP[N+](=O)[O-] + ClCl (chlorine) ⇌ N#CC(Cl)P[N+](=O)[O-] + Cl (hydrogen chloride): chlorination of a saturated carbon; -20.3
N#CCP[N+](=O)[O-] + C (methane) ⇌ C#N (hydrogen cyanide) + CCP[N+](=O)[O-]: exchange of groups with methane; 4.8
N#CCP[N+](=O)[O-] + C (methane) ⇌ CC#N (acetonitrile) + CP[N+](=O)[O-]: exchange of groups with methane; -3.5
N#CCP[N+](=O)[O-] + O (water) ⇌ NC(=O)CP[N+](=O)[O-]: addition of water to the C≡N bond; -22.6
N#Cc1ccc(CP)cc1 + ClCl (chlorine) ⇌ N#Cc1ccc(CP)cc1Cl + Cl (hydrogen chloride): chlorination of the aromatic ring; -27.4
N#Cc1ccc(CP)cc1 + C (methane) ⇌ C#N (hydrogen cyanide) + Cc1ccc(CP)cc1: exchange of groups with methane; 9.4
N#Cc1ccc(CP)cc1 + O (water) ⇌ NC(=O)c1ccc(CP)cc1: addition of water to the C≡N bond; -17.3
N#Cc1ccc(CP)cc1 + ClCl (chlorine) ⇌ N#Cc1ccc(CP)c(Cl)c1 + Cl (hydrogen chloride): chlorination of the aromatic ring; -28.9
N#Cc1ccc(CP)cc1 + O[N+](=O)[O-] (nitric acid) ⇌ N#Cc1ccc(CP)cc1[N+](=O)[O-] + O (water): nitration of the aromatic ring with nitric acid; -23.6
N#Cc1ccc(CP)cc1 + O[N+](=O)[O-] (nitric acid) ⇌ N#Cc1ccc(CP)c([N+](=O)[O-])c1 + O (water): nitration of the aromatic ring with nitric acid; -25.5
N#Cc1ccc(CP)cc1 + ClCl (chlorine) ⇌ N#Cc1ccc(C(P)Cl)cc1 + Cl (hydrogen chloride): chlorination of a saturated carbon; -26.0
N#Cc1ccc(CP)cc1 + C (methane) ⇌ CP (methylphosphine) + Cc1ccc(C#N)cc1: exchange of groups with methane; 2.5